Enthalpies of isomers of C9H8FNO3, calculated (isolated molecules, 298.15 K, from a machine-learned potential, ±0.6 kcal/mol):

isomer: ΔH relative to the lowest isomer listed (kcal/mol)
O=C(CF)OC(=O)Cc1ccncc1: 2.2
O=C[C@@H](Nc1ccc(F)cc1)C(=O)O: 0.0